## Calculated vibrations (gas phase, harmonic)

### C[C@]1(NO)C[C@H]2OCC[C@@H]2S1, C7H13NO2S

Frequencies (harmonic, cm-1): 50, 104, 141, 195, 221, 247, 267, 307, 338, 348, 368, 392, 474, 483, 532, 566, 604, 687, 821, 832, 852, 878, 914, 937, 981, 1005, 1014, 1034, 1043, 1078, 1119, 1135, 1153, 1184, 1216, 1223, 1247, 1261, 1280, 1289, 1309, 1343, 1366, 1368, 1386, 1412, 1428, 1480, 1491, 1501, 1504, 1506, 1530, 2968, 3037, 3050, 3063, 3073, 3073, 3106, 3112, 3131, 3136, 3140, 3471, 3828
Zero-point energy: 128.1 kcal/mol
Entropy at 298.15 K (vibrations below 60 cm^-1 counted as 60): 423.2 J/(mol K)
Rotational constants (GHz): 1.700, 0.698, 0.676

### C[C@]1(NO)C[C@@H]2OCC[C@H]2S1, C7H13NO2S

Frequencies (harmonic, cm-1): 62, 110, 150, 209, 229, 241, 275, 310, 323, 356, 385, 468, 479, 527, 548, 585, 617, 684, 818, 828, 833, 886, 920, 935, 986, 1006, 1018, 1043, 1064, 1079, 1113, 1129, 1152, 1185, 1217, 1218, 1254, 1255, 1286, 1291, 1308, 1351, 1371, 1388, 1412, 1423, 1432, 1479, 1489, 1497, 1504, 1505, 1530, 3001, 3038, 3044, 3052, 3063, 3074, 3109, 3116, 3135, 3137, 3139, 3456, 3581
Zero-point energy: 128.2 kcal/mol
Entropy at 298.15 K (vibrations below 60 cm^-1 counted as 60): 418.8 J/(mol K)
Rotational constants (GHz): 1.692, 0.713, 0.679